## Conformers, calculated (isolated molecules, atoms numbered as in the SMILES, hydrogens last, ±0.4 kJ/mol)

### C=C/C=C(/C(=O)[SiH3])C(F)(F)F

| conformer | shape | relative energy (kJ/mol) |
| --- | --- | --- |
| 1 | C1-C2-C3-C4 -179°; C3-C4-C5-O6 19°; C3-C4-C8-F9 -40° | 0.0 |
| 2 | C1-C2-C3-C4 180°; C3-C4-C5-O6 21°; C3-C4-C8-F9 -165° | 0.0 |
| 3 | C1-C2-C3-C4 41°; C3-C4-C5-O6 -19°; C3-C4-C8-F9 155° | 18.0 |

### C=C/C=C(\C(=O)[SiH3])C(F)(F)F

| conformer | shape | relative energy (kJ/mol) |
| --- | --- | --- |
| 1 | C1-C2-C3-C4 -180°; C3-C4-C5-O6 24°; C3-C4-C8-F9 119° | 0.0 |
| 2 | C1-C2-C3-C4 179°; C3-C4-C5-O6 -14°; C3-C4-C8-F9 139° | 0.3 |
| 3 | C1-C2-C3-C4 -177°; C3-C4-C5-O6 -150°; C3-C4-C8-F9 106° | 8.3 |
| 4 | C1-C2-C3-C4 43°; C3-C4-C5-O6 -145°; C3-C4-C8-F9 108° | 11.4 |
| 5 | C1-C2-C3-C4 50°; C3-C4-C5-O6 47°; C3-C4-C8-F9 114° | 25.7 |

### C=C/C=C(/C(=O)[SiH3])c1ccc(C#N)cc1

| conformer | shape | relative energy (kJ/mol) |
| --- | --- | --- |
| 1 | C1-C2-C3-C4 -178°; C3-C4-C5-O6 175°; C3-C4-C8-C9 -126° | 0.0 |
| 2 | C1-C2-C3-C4 178°; C3-C4-C5-O6 -14°; C3-C4-C8-C9 124° | 4.9 |
| 3 | C1-C2-C3-C4 180°; C3-C4-C5-O6 0°; C3-C4-C8-C9 90° | 7.6 |
| 4 | C1-C2-C3-C4 -31°; C3-C4-C5-O6 -175°; C3-C4-C8-C9 -61° | 16.6 |

### C=C/C=C(/C(=O)[SiH3])c1ccc(C(F)(F)F)cc1

| conformer | shape | relative energy (kJ/mol) |
| --- | --- | --- |
| 1 | C1-C2-C3-C4 178°; C3-C4-C5-O6 -176°; C3-C4-C8-C9 126°; C10-C11-C12-F13 -52° | 0.0 |
| 2 | C1-C2-C3-C4 -178°; C3-C4-C5-O6 174°; C3-C4-C8-C9 57°; C10-C11-C12-F13 174° | 0.1 |
| 3 | C1-C2-C3-C4 -177°; C3-C4-C5-O6 180°; C3-C4-C8-C9 55°; C10-C11-C12-F13 157° | 1.0 |
| 4 | C1-C2-C3-C4 -180°; C3-C4-C5-O6 0°; C3-C4-C8-C9 90°; C10-C11-C12-F13 31° | 6.5 |
| 5 | C1-C2-C3-C4 180°; C3-C4-C5-O6 0°; C3-C4-C8-C9 91°; C10-C11-C12-F13 -150° | 6.5 |